Calculated enthalpies of isomers (gas phase, 298.15 K, ±0.3 kcal/mol)

C9H10O3

isomer: ΔH relative to the lowest isomer listed (kcal/mol)
O=C1[C@H](O)CC[C@@H]1c1ccco1: 0.8
O=C1[C@@H](O)CC[C@@H]1c1ccco1: 0.0

C13H21BrClN7O

C=CN1C[C@@H]2NC[C@@H](OCc3nnn[nH]3)C[C@@]2(Br)CCN[C@@H]1Cl: 0.0
C=CN1C[C@@H]2NC[C@@H](OCc3nnn[nH]3)C[C@@]2(Br)CCN[C@H]1Cl: 0.3
C=CN1C[C@@H]2NC[C@@H](OCc3nnn[nH]3)C[C@]2(Br)CCN[C@H]1Cl: 5.8
C=CN1C[C@@H]2NC[C@@H](OCc3nnn[nH]3)C[C@]2(Br)CCN[C@@H]1Cl: 3.0